Reaction enthalpies from bond strengths (calculated, gas phase, 298.15 K, bond dissociation enthalpies in kJ/mol, ±1.8 kJ/mol)

OCCC=CP + Cl → OCCl + CC=CP
Broken: C-C in OCCC=CP 299.2, Cl-H in Cl 431.1
Formed: C-Cl in OCCl 348.1, C-H in CC=CP 359.5
ΔH = 730.3 - 707.6 = 22.7 kJ/mol